Computed vibrations (gas phase, harmonic)

ON[C@@H]1CC[C@@H]2C[C@]2(OC[C@@H]2CCSC2)C1, C12H21NO2S:

Harmonic vibrations (cm^-1): 20, 34, 51, 72, 103, 127, 140, 179, 198, 220, 231, 264, 323, 337, 356, 382, 409, 421, 448, 466, 497, 516, 531, 576, 615, 702, 743, 758, 797, 829, 852, 888, 897, 904, 912, 925, 942, 952, 960, 979, 999, 1013, 1044, 1047, 1053, 1076, 1080, 1096, 1112, 1114, 1126, 1146, 1152, 1177, 1189, 1202, 1230, 1244, 1249, 1259, 1279, 1283, 1296, 1311, 1323, 1330, 1341, 1344, 1365, 1382, 1390, 1394, 1410, 1420, 1434, 1487, 1491, 1493, 1497, 1499, 1500, 1507, 1514, 1524, 2968, 2980, 3017, 3027, 3031, 3033, 3042, 3044, 3052, 3065, 3067, 3080, 3107, 3110, 3115, 3126, 3136, 3159, 3235, 3472, 3839
Zero-point energy: 204.0 kcal/mol
Entropy at 298.15 K (vibrations below 60 cm^-1 counted as 60): 533.6 J/(mol K)
Rotational constants (GHz): 0.830, 0.210, 0.188

CCC(=O)/C=C\[C@@H](O)[S@](C)=O, C7H12O3S:

Harmonic vibrations (cm^-1): 32, 61, 69, 77, 146, 155, 212, 219, 230, 271, 290, 326, 347, 361, 419, 497, 544, 574, 614, 639, 696, 712, 793, 832, 860, 947, 962, 1005, 1013, 1057, 1067, 1072, 1095, 1138, 1154, 1217, 1249, 1284, 1309, 1326, 1377, 1412, 1424, 1459, 1461, 1464, 1473, 1501, 1508, 1665, 1746, 3026, 3047, 3057, 3061, 3074, 3136, 3138, 3156, 3161, 3165, 3183, 3589
Zero-point energy: 116.0 kcal/mol
Entropy at 298.15 K (vibrations below 60 cm^-1 counted as 60): 472.7 J/(mol K)
Rotational constants (GHz): 1.938, 0.483, 0.455

CC(=O)c1ccnc(Cc2ccccc2)n1, C13H12N2O:

Harmonic vibrations (cm^-1): 16, 18, 39, 59, 140, 148, 156, 171, 243, 280, 356, 384, 410, 420, 467, 474, 500, 568, 596, 623, 628, 688, 710, 726, 770, 799, 852, 858, 879, 909, 937, 955, 972, 987, 1005, 1011, 1015, 1019, 1046, 1050, 1085, 1108, 1144, 1167, 1175, 1199, 1220, 1225, 1293, 1321, 1332, 1346, 1364, 1402, 1420, 1464, 1473, 1477, 1483, 1489, 1532, 1607, 1618, 1634, 1652, 1763, 3056, 3076, 3128, 3136, 3173, 3175, 3178, 3181, 3188, 3197, 3208, 3232
Zero-point energy: 139.8 kcal/mol
Entropy at 298.15 K (vibrations below 60 cm^-1 counted as 60): 492.5 J/(mol K)
Rotational constants (GHz): 0.954, 0.320, 0.272